Vibrations (calculated, gas phase, harmonic):

OCCCCCCS, C6H14OS:

Vibrational wavenumbers, cm⁻¹: 38, 62, 86, 194, 218, 236, 252, 282, 312, 377, 384, 484, 555, 680, 709, 757, 828, 853, 902, 919, 978, 1011, 1021, 1088, 1094, 1109, 1123, 1160, 1186, 1224, 1276, 1308, 1318, 1335, 1360, 1378, 1389, 1395, 1419, 1425, 1479, 1486, 1487, 1494, 1505, 1525, 2676, 3016, 3018, 3030, 3035, 3037, 3058, 3067, 3072, 3079, 3092, 3115, 3119, 3836
Zero-point energy: 514 kJ/mol
Entropy at 298.15 K (vibrations below 60 cm^-1 counted as 60): 415.0 J/(mol K)
Rotational constants (GHz): 2.215, 1.009, 0.765

BrCCCCC1CC1, C7H13Br:

Vibrational wavenumbers, cm⁻¹: 30, 48, 102, 145, 200, 236, 316, 374, 411, 484, 594, 738, 783, 801, 837, 840, 902, 928, 936, 987, 1034, 1052, 1071, 1078, 1106, 1133, 1139, 1174, 1203, 1228, 1236, 1279, 1292, 1328, 1336, 1392, 1397, 1433, 1473, 1478, 1489, 1493, 1503, 1520, 3010, 3016, 3038, 3051, 3079, 3089, 3106, 3139, 3144, 3151, 3168, 3226, 3239
Zero-point energy: 491 kJ/mol
Entropy at 298.15 K (vibrations below 60 cm^-1 counted as 60): 409.2 J/(mol K)
Rotational constants (GHz): 2.383, 0.591, 0.513

C#CCCCCCC, C8H14:

Vibrational wavenumbers, cm⁻¹: 34, 65, 111, 138, 165, 225, 246, 300, 345, 399, 439, 553, 643, 648, 730, 758, 829, 856, 903, 926, 972, 998, 1055, 1083, 1103, 1137, 1142, 1218, 1240, 1288, 1300, 1333, 1340, 1360, 1385, 1392, 1415, 1418, 1485, 1491, 1493, 1496, 1506, 1508, 1517, 2173, 3009, 3025, 3030, 3034, 3035, 3044, 3052, 3064, 3076, 3084, 3095, 3108, 3114, 3465
Zero-point energy: 523 kJ/mol
Entropy at 298.15 K (vibrations below 60 cm^-1 counted as 60): 410.1 J/(mol K)
Rotational constants (GHz): 3.364, 0.896, 0.800

C#CCCCCP(C)(C)=O, C8H15OP:

Vibrational wavenumbers, cm⁻¹: 27, 31, 80, 114, 158, 175, 180, 200, 235, 253, 267, 299, 343, 355, 390, 431, 554, 646, 648, 684, 710, 743, 761, 788, 842, 860, 875, 909, 941, 954, 966, 1032, 1079, 1102, 1157, 1196, 1244, 1262, 1287, 1324, 1335, 1337, 1360, 1389, 1399, 1449, 1458, 1463, 1466, 1478, 1487, 1494, 1502, 2172, 3024, 3040, 3043, 3045, 3048, 3049, 3076, 3084, 3095, 3103, 3135, 3139, 3142, 3143, 3462
Zero-point energy: 559 kJ/mol
Entropy at 298.15 K (vibrations below 60 cm^-1 counted as 60): 469.7 J/(mol K)
Rotational constants (GHz): 1.916, 0.565, 0.516